Electron affinities of radicals, calculated (isolated molecules, 298.15 K, machine-learned potential, ±3 kJ/mol):

| radical | anion | electron affinity (kJ/mol) |
| --- | --- | --- |
| CCOc1nc(C(=N[O])C(N)=O)c2c(n1)C(NN)N2 | CCOc1nc(C(=N[O-])C(N)=O)c2c(n1)C(NN)N2 | 277.4 |
| CCOc1nc(C(=NO)C([NH])=O)c2c(n1)C(NN)N2 | CCOc1nc(C(=NO)C([NH-])=O)c2c(n1)C(NN)N2 | 335.2 |
| CCOc1nc(C(=NO)C(N)=O)c2c(n1)C(N[NH])N2 | CCOc1nc(C(=NO)C(N)=O)c2c(n1)C(N[NH-])N2 | 130.9 |
| CCOc1nc(C(=NO)C(N)=O)c2c(n1)C(NN)[N]2 | CCOc1nc(C(=NO)C(N)=O)c2c(n1)C(NN)[N-]2 | 263.4 |
| CCOc1nc(C(=O)[C]2CC3CCCCCC3N2)c[nH]1 | CCOc1nc(C(=O)[C-]2CC3CCCCCC3N2)c[nH]1 | 79.3 |
| CCOc1nc(C(=O)C2CC3CCCCCC3[N]2)c[nH]1 | CCOc1nc(C(=O)C2CC3CCCCCC3[N-]2)c[nH]1 | 123.5 |
| CCOC1=NC(C(=O)C2CC3CCCCCC3N2)=C[N]1 | CCOc1nc(C(=O)C2CC3CCCCCC3N2)c[n-]1 | 291.2 |